Reaction thermochemistry, computed (gas phase, 298.15 K, ±3 kJ/mol):

| reaction | type | heat of reaction (kJ/mol) | ΔG (kJ/mol) | log10 K |
| --- | --- | --- | --- | --- |
| C=CCSC=Cc1ccco1 + Br (hydrogen bromide) -> C=CCSC(Br)Cc1ccco1 | addition of hydrogen bromide to the C=C bond | -54 | -9 | 1.6 |
| C=CCSC=Cc1ccco1 + O[N+](=O)[O-] (nitric acid) -> C=CCSC=Cc1ccc([N+](=O)[O-])o1 + O (water) | nitration of the aromatic ring with nitric acid | -111 | -105 | 18.5 |
| C=CCSC=Cc1ccco1 + ClCl (chlorine) -> C=CCSC=Cc1cc(Cl)co1 + Cl (hydrogen chloride) | chlorination of the aromatic ring | -110 | -108 | 18.9 |
| C=CCSC=Cc1ccco1 + C (methane) -> C=CC (propene) + CSC=Cc1ccco1 | exchange of groups with methane | 16 | 5 | -0.8 |
| C=CCSC=Cc1ccco1 + [H][H] (hydrogen) -> C=CCSCCc1ccco1 | hydrogenation of the C=C bond | -104 | -68 | 12.0 |
| C=CCSC=Cc1ccco1 + BrBr (bromine) -> C=CCSC(Br)C(Br)c1ccco1 | addition of bromine to the C=C bond | -87 | -38 | 6.7 |
| C=CCSC=Cc1ccco1 + BrBr (bromine) -> BrCC(Br)CSC=Cc1ccco1 | addition of bromine to the C=C bond | -120 | -69 | 12.1 |
| C=CCSC=Cc1ccco1 + O (water) -> C=CCSC(O)Cc1ccco1 | addition of water to the C=C bond | -36 | 13 | -2.2 |
| C=CSC(C#N)C=C + BrBr (bromine) -> C=CC(C#N)SC(Br)CBr | addition of bromine to the C=C bond | -107 | -57 | 10.0 |
| C=CSC(C#N)C=C + OO (hydrogen peroxide) -> C=CC(C#N)S(=O)C=C + O (water) | oxidation of the sulfur atom with hydrogen peroxide | -211 | -203 | 35.6 |
| C=CSC(C#N)C=C + BrBr (bromine) -> C=CSC(C#N)C(Br)CBr | addition of bromine to the C=C bond | -110 | -61 | 10.7 |
| C=CSC(C#N)C=C + O (water) -> C=CSC(C#N)CCO | addition of water to the C=C bond | -43 | 4 | -0.7 |
| C=CSC(C#N)C=C + Cl (hydrogen chloride) -> C=CSC(C#N)CCCl | addition of hydrogen chloride to the C=C bond | -65 | -20 | 3.5 |
| C=CSC(C#N)C=C + C=CC=C (1,3-butadiene) -> C=CSC(C#N)C1CC=CCC1 | Diels-Alder reaction with 1,3-butadiene | -172 | -109 | 19.1 |
| C=CSC(C#N)C=C + [H][H] (hydrogen) -> C=CSC(C#N)CC | hydrogenation of the C=C bond | -132 | -95 | 16.7 |
| C=CSC(C#N)C=C + C (methane) -> C=CC (propene) + C=CSCC#N | exchange of groups with methane | 16 | 7 | -1.3 |
| C=CSC(C=C)C(=O)O + Cl (hydrogen chloride) -> C=CC(SC(C)Cl)C(=O)O | addition of hydrogen chloride to the C=C bond | -63 | -17 | 3.0 |
| C=CSC(C=C)C(=O)O + Br (hydrogen bromide) -> C=CC(SCCBr)C(=O)O | addition of hydrogen bromide to the C=C bond | -64 | -17 | 3.1 |
| C=CSC(C=C)C(=O)O -> C=CCSC=C + O=C=O (carbon dioxide) | loss of carbon dioxide | -37 | -83 | 14.5 |
| C=CSC(C=C)C(=O)O + CO (methanol) -> C=CSC(C=C)C(=O)OC + O (water) | esterification with methanol | -23 | -17 | 3.1 |
| C=CSC(C=C)C(=O)O + C (methane) -> C=C (ethylene) + C=CSC(C)C(=O)O | exchange of groups with methane | 14 | 11 | -1.9 |
| C=CSC(C=C)C(=O)O + Cl (hydrogen chloride) -> C=CSC(CCCl)C(=O)O | addition of hydrogen chloride to the C=C bond | -70 | -24 | 4.2 |
| C=CSC(C=C)C(=O)O + BrBr (bromine) -> C=CSC(C(=O)O)C(Br)CBr | addition of bromine to the C=C bond | -112 | -63 | 11.0 |
| C=CSC(C=C)C(=O)O + BrBr (bromine) -> C=CC(SC(Br)CBr)C(=O)O | addition of bromine to the C=C bond | -110 | -61 | 10.6 |